## Geometry and vibrations, computed (isolated molecules, Å, at the energy minimum)

### COC(=O)[C@@]1(C)CS[C@@H]2C[C@@H]3CNCC[C@H]3[C@@H]2C1, C14H23NO2S

41
COC(=O)[C@@]1(C)CS[C@@H]2C[C@@H]3CNCC[C@H]3[C@@H]2C1 C14H23NO2S
H 4.53 -0.37 -2.16
C -0.65 1.84 1.70
H -3.01 3.38 0.86
C 0.34 -1.39 0.01
H -4.54 2.53 -0.69
H -3.46 1.74 1.37
C 2.74 -0.79 -0.27
H 1.79 -2.38 2.54
H 3.30 0.91 -2.17
H 1.40 -3.80 0.67
H -4.18 0.72 -2.10
H 3.25 -0.38 -3.41
H -2.25 -0.82 -1.62
C -2.22 0.23 -1.33
H -1.05 2.48 -0.32
C -2.96 2.33 0.58
C -1.48 0.41 -0.01
N -3.60 2.16 -0.72
H 0.22 -1.77 -1.01
H 2.13 -3.34 -0.87
C 1.91 -1.44 2.01
H -0.34 -1.95 0.65
O 2.62 -0.97 -1.59
C -3.64 0.77 -1.16
C 3.49 -0.14 -2.38
C 1.77 -1.69 0.49
H -1.71 0.79 -2.12
H 3.12 -3.40 0.59
H -0.24 2.81 1.96
S 0.66 -0.34 2.72
C 2.13 -3.15 0.20
C -1.53 1.86 0.45
O 3.53 -0.02 0.22
H -1.23 1.48 2.55
H 2.91 -1.05 2.22
C 0.47 0.82 1.35
H -4.17 0.13 -0.43
H -1.98 -0.19 0.75
H 1.42 1.32 1.20
C 0.01 0.09 0.06
H 0.50 0.59 -0.79

Frequencies (harmonic, cm-1): 26, 46, 60, 89, 103, 134, 152, 166, 200, 214, 245, 261, 264, 310, 315, 318, 349, 353, 365, 384, 433, 460, 468, 489, 529, 572, 609, 617, 626, 709, 757, 793, 801, 821, 833, 857, 879, 897, 913, 928, 953, 974, 980, 1002, 1007, 1027, 1030, 1077, 1091, 1107, 1120, 1136, 1143, 1146, 1156, 1174, 1180, 1185, 1189, 1206, 1213, 1227, 1235, 1254, 1261, 1288, 1290, 1298, 1311, 1325, 1330, 1336, 1338, 1348, 1359, 1368, 1386, 1396, 1408, 1418, 1430, 1471, 1475, 1482, 1483, 1487, 1496, 1496, 1501, 1504, 1508, 1511, 1512, 1782, 2930, 2934, 2970, 2998, 3015, 3028, 3032, 3034, 3040, 3064, 3065, 3075, 3077, 3083, 3084, 3094, 3107, 3110, 3124, 3133, 3146, 3177, 3543
Zero-point energy: 9.833 eV
Entropy at 298.15 K (vibrations below 60 cm^-1 counted as 60): 551.2 J/(mol K)
Rotational constants (GHz): 0.625, 0.258, 0.224

### COC(=O)[C@@]1(C)CS[C@@H]2C[C@H]3CNCC[C@H]3[C@@H]2C1, C14H23NO2S

41
COC(=O)[C@@]1(C)CS[C@@H]2C[C@H]3CNCC[C@H]3[C@@H]2C1 C14H23NO2S
O -0.83 1.57 -3.35
H 0.23 -2.97 3.46
C -1.10 -0.62 2.47
H -1.32 3.15 -4.61
H -1.72 -1.21 3.13
H -2.19 -1.58 0.85
H -0.96 1.57 -5.36
H -1.85 2.86 0.14
C 0.49 -2.60 2.47
H -1.15 0.42 2.82
C 2.25 -2.61 0.82
H 3.00 -0.67 1.32
H 0.98 0.57 1.24
H -0.73 1.93 1.13
H 2.49 -2.78 2.83
C 0.36 -1.08 2.44
H 0.59 3.41 -0.86
C 0.78 2.34 -0.96
C 2.21 -1.09 0.69
H -2.52 1.85 -4.53
H 0.59 -0.12 -1.72
C -1.45 2.07 -4.54
N 1.82 -3.09 2.13
H -1.13 -0.36 -1.76
O -2.17 2.93 -2.19
H 2.45 -0.80 -0.34
C -1.30 2.10 -2.21
H -0.21 -3.06 1.77
C -1.58 -0.69 1.01
C -0.32 0.04 -1.15
C 0.87 -0.51 1.11
S -2.67 0.68 0.54
H -0.20 -1.82 -0.19
C -0.29 -0.78 0.14
C -0.55 1.57 -1.00
H 3.25 -2.98 0.63
C -1.37 1.89 0.25
H 1.34 2.17 -1.88
H 0.93 -0.67 3.28
H 1.39 2.02 -0.12
H 1.59 -3.07 0.08

Frequencies (harmonic, cm-1): 37, 61, 68, 77, 122, 141, 159, 173, 188, 224, 236, 256, 269, 290, 322, 330, 342, 350, 383, 389, 405, 449, 492, 505, 538, 605, 617, 627, 710, 739, 757, 771, 785, 799, 818, 843, 872, 889, 899, 912, 939, 949, 975, 984, 998, 1006, 1030, 1035, 1056, 1066, 1103, 1108, 1122, 1139, 1154, 1173, 1186, 1187, 1202, 1212, 1221, 1232, 1250, 1262, 1264, 1285, 1296, 1303, 1311, 1323, 1327, 1344, 1345, 1351, 1365, 1380, 1388, 1393, 1402, 1412, 1421, 1461, 1477, 1478, 1484, 1491, 1496, 1496, 1500, 1501, 1502, 1509, 1511, 1787, 3012, 3017, 3027, 3028, 3037, 3038, 3044, 3049, 3050, 3056, 3059, 3065, 3070, 3079, 3089, 3090, 3094, 3116, 3130, 3133, 3148, 3177, 3500
Zero-point energy: 9.841 eV
Entropy at 298.15 K (vibrations below 60 cm^-1 counted as 60): 548.7 J/(mol K)
Rotational constants (GHz): 0.750, 0.244, 0.209

### COC(=O)[C@@]1(C)Cc2nscc2[C@@H]([C@H](O)OC)N1, C11H16N2O4S

34
COC(=O)[C@@]1(C)Cc2nscc2[C@@H]([C@H](O)OC)N1 C11H16N2O4S
C 0.61 -2.39 -0.99
C 1.43 -1.48 3.66
H 2.47 -1.74 3.51
C -1.36 0.25 -1.41
C -2.25 0.85 -2.27
C -2.02 -0.74 -0.63
O 1.37 -3.09 1.59
H 2.23 1.38 -0.63
C 0.53 1.95 -1.26
O 1.92 2.07 -1.23
H -2.07 1.63 -2.99
H 0.90 -2.35 4.06
H -1.54 -1.11 1.39
H 1.67 -2.26 -1.22
N 0.67 -0.11 -0.05
N -3.31 -0.89 -0.86
H 0.20 2.46 -2.17
H 0.45 -3.43 -0.72
H 1.34 -0.63 4.32
H -0.30 4.41 -0.97
C -1.31 -1.54 0.41
S -3.78 0.16 -2.03
H -1.68 -2.57 0.41
C 0.89 -2.00 1.45
C 0.11 3.93 -0.08
C 0.21 -1.49 0.18
H 1.17 4.18 -0.00
O -0.08 2.53 -0.14
H 0.37 0.46 0.73
H 0.64 0.03 -2.13
H 0.02 -2.16 -1.87
O 0.84 -1.07 2.42
H -0.42 4.29 0.80
C 0.12 0.48 -1.27

Frequencies (harmonic, cm-1): 32, 50, 58, 69, 81, 104, 136, 155, 166, 186, 197, 210, 222, 262, 272, 298, 305, 326, 346, 372, 388, 459, 480, 494, 503, 543, 606, 617, 654, 684, 729, 765, 781, 803, 818, 834, 860, 869, 901, 921, 932, 953, 1008, 1034, 1066, 1090, 1117, 1150, 1157, 1162, 1171, 1186, 1187, 1195, 1207, 1222, 1226, 1286, 1292, 1306, 1327, 1348, 1370, 1393, 1401, 1420, 1455, 1469, 1476, 1479, 1480, 1496, 1498, 1500, 1502, 1508, 1513, 1523, 1569, 1800, 3016, 3029, 3044, 3050, 3055, 3067, 3098, 3101, 3132, 3151, 3152, 3154, 3183, 3235, 3493, 3735
Zero-point energy: 7.484 eV
Entropy at 298.15 K (vibrations below 60 cm^-1 counted as 60): 570.1 J/(mol K)
Rotational constants (GHz): 0.468, 0.309, 0.225

### COC(=O)[C@@]1(C)Cc2nscc2[C@H]([C@H](O)OC)N1, C11H16N2O4S

34
COC(=O)[C@@]1(C)Cc2nscc2[C@H]([C@H](O)OC)N1 C11H16N2O4S
C -1.43 0.78 0.28
C 2.50 -0.62 1.20
S -2.77 2.68 1.22
H -2.83 -1.21 -0.94
O -2.04 -2.11 0.66
H 1.17 1.63 2.25
C 1.71 1.09 -0.38
H -0.65 -0.03 -1.53
N -1.36 2.37 1.99
C 1.26 0.11 0.70
H 1.85 3.45 -1.53
H 3.47 2.75 -1.42
H 2.21 -1.36 1.94
C -1.84 -1.53 -0.59
C -0.76 1.35 1.40
H 3.00 -1.12 0.37
H -1.16 -2.11 1.07
O -1.28 -2.43 -1.51
H 0.83 -1.46 -0.52
N 0.34 -0.88 0.15
H 0.41 0.09 2.65
C 2.65 3.18 -0.85
H -3.08 -3.23 -2.16
C -2.11 -3.55 -1.76
C -0.87 -0.36 -0.51
O 2.17 2.24 0.13
H 2.98 4.04 -0.29
C -2.61 1.45 0.06
H -3.34 1.28 -0.71
O 1.71 0.84 -1.56
H -1.60 -4.15 -2.50
H 3.20 0.09 1.65
C 0.56 0.82 1.86
H -2.27 -4.13 -0.85

Frequencies (harmonic, cm-1): 32, 35, 69, 71, 89, 118, 136, 150, 161, 193, 209, 226, 246, 250, 261, 272, 290, 328, 358, 374, 394, 411, 495, 512, 528, 558, 619, 624, 638, 688, 719, 740, 779, 797, 819, 828, 852, 872, 888, 942, 945, 981, 995, 1015, 1024, 1081, 1126, 1137, 1143, 1156, 1185, 1187, 1190, 1211, 1214, 1224, 1233, 1259, 1288, 1316, 1333, 1345, 1362, 1392, 1407, 1413, 1455, 1464, 1471, 1478, 1479, 1495, 1496, 1498, 1503, 1507, 1517, 1523, 1578, 1783, 3014, 3026, 3038, 3041, 3052, 3068, 3098, 3122, 3135, 3138, 3151, 3152, 3184, 3235, 3525, 3698
Zero-point energy: 7.480 eV
Entropy at 298.15 K (vibrations below 60 cm^-1 counted as 60): 566.2 J/(mol K)
Rotational constants (GHz): 0.448, 0.346, 0.240

### COC(=O)[C@@]1(/C=N/O)[C@@H](C(F)(F)F)CCN1[P@](C)CS(N)(=O)=O, C10H17F3N3O5PS

40
COC(=O)[C@@]1(/C=N/O)[C@@H](C(F)(F)F)CCN1[P@](C)CS(N)(=O)=O C10H17F3N3O5PS
F 1.29 3.74 -0.53
H 0.89 -2.40 0.44
C 2.14 2.71 -0.60
O 0.34 -5.07 0.05
H -1.55 4.27 -1.13
F 2.37 2.48 -1.90
P -1.23 -1.18 0.45
H -1.42 -2.97 -1.86
C 0.36 0.81 -0.47
C 1.32 1.68 1.58
H 0.02 -0.27 -2.43
C -0.62 1.83 -1.06
H -0.08 -2.92 1.84
N -0.70 -3.65 -1.67
H 1.30 -0.42 2.10
F 3.29 3.11 -0.05
H 2.44 0.74 0.01
H -2.92 -0.37 1.98
N -0.21 0.15 0.71
C -2.15 3.52 -0.61
C 0.69 -0.18 -1.58
H 0.66 2.54 1.71
H -2.88 3.11 -1.29
H 0.20 -3.38 -2.05
H -2.80 -2.14 1.96
O 1.79 -1.85 -2.50
O -2.02 -4.29 0.30
H -1.62 -1.20 2.88
C -2.23 -1.22 1.98
O -1.29 2.48 -0.11
C 0.59 0.39 1.91
C 1.64 1.48 0.11
H 2.22 1.83 2.18
O -0.74 2.03 -2.24
H -2.62 3.95 0.26
C -0.11 -2.63 0.79
N 1.72 -0.91 -1.46
H 2.66 -2.24 -2.37
S -0.66 -4.07 -0.10
H -0.06 0.50 2.78

Frequencies (harmonic, cm-1): 22, 39, 57, 58, 66, 73, 76, 91, 106, 120, 128, 139, 150, 158, 164, 186, 193, 201, 236, 241, 260, 284, 287, 301, 318, 332, 340, 358, 368, 374, 424, 442, 456, 465, 485, 490, 507, 540, 557, 588, 603, 676, 702, 712, 742, 748, 775, 784, 804, 806, 840, 878, 898, 912, 925, 942, 958, 966, 997, 1001, 1030, 1086, 1092, 1112, 1119, 1129, 1157, 1169, 1178, 1185, 1199, 1212, 1218, 1229, 1244, 1256, 1280, 1298, 1314, 1325, 1341, 1364, 1375, 1408, 1428, 1429, 1436, 1470, 1476, 1479, 1497, 1500, 1506, 1530, 1610, 1684, 1790, 2987, 3036, 3055, 3068, 3080, 3087, 3099, 3126, 3127, 3139, 3145, 3154, 3165, 3185, 3498, 3613, 3821
Zero-point energy: 8.114 eV
Entropy at 298.15 K (vibrations below 60 cm^-1 counted as 60): 702.0 J/(mol K)
Rotational constants (GHz): 0.399, 0.147, 0.133

### COC(=O)C1(/C=N/O)CC1, C6H9NO3

19
COC(=O)C1(/C=N/O)CC1 C6H9NO3
C -0.89 -0.82 0.75
C -0.44 0.00 -0.39
C 0.96 0.50 -0.39
O 1.63 0.13 0.71
C 2.99 0.59 0.76
H -2.42 0.90 -0.69
H -1.04 1.82 -1.48
H -1.64 -1.20 -1.80
H 3.54 0.22 -0.09
H -3.25 -1.54 2.38
H 3.01 1.68 0.76
N -2.10 -0.77 1.13
C -0.97 -0.36 -1.78
H -0.26 -0.27 -2.59
O -2.33 -1.68 2.17
H -0.19 -1.49 1.24
O 1.45 1.16 -1.27
H 3.39 0.20 1.69
C -1.43 0.89 -1.11

Frequencies (harmonic, cm-1): 50, 54, 132, 143, 160, 201, 229, 296, 325, 371, 390, 414, 460, 484, 709, 770, 804, 823, 882, 911, 956, 980, 1003, 1028, 1066, 1069, 1106, 1187, 1196, 1216, 1231, 1291, 1331, 1364, 1456, 1457, 1481, 1495, 1496, 1509, 1696, 1787, 3068, 3151, 3152, 3154, 3165, 3182, 3254, 3270, 3849
Zero-point energy: 4.107 eV
Entropy at 298.15 K (vibrations below 60 cm^-1 counted as 60): 423.4 J/(mol K)
Rotational constants (GHz): 2.051, 0.912, 0.671